**Electron affinities of radicals, calculated (isolated molecules, 298.15 K, ±0.5 kcal/mol)**

| radical | anion | electron affinity (kcal/mol) |
| --- | --- | --- |
| CCc1cccc(C[O])c1 | CCc1cccc(C[O-])c1 | 49.3 |
| CCc1cccc([CH]S(C)=O)c1 | CCc1cccc([CH-]S(C)=O)c1 | 43.9 |
| [CH2]S(=O)Cc1cccc(CC)c1 | [CH2-]S(=O)Cc1cccc(CC)c1 | 43.2 |
| [CH2]S(=O)(=O)Oc1cccc(CC)c1 | [CH2-]S(=O)(=O)Oc1cccc(CC)c1 | 61.7 |